## Computed bond dissociation enthalpy by substituent (gas phase, 298.15 K, ±0.5 kcal/mol)

substituent: molecule | product | bond dissociation enthalpy (kcal/mol)
4-methylphenyl: Cc1ccc(CC(N)CN)cc1 | Cc1ccc(CC(N)[CH]N)cc1 + [H] | 90.9
cyano: N#CCC(N)CN | N#CCC(N)[CH]N + [H] | 91.1
acetyl: CC(=O)CC(N)CN | CC(=O)CC(N)[CH]N + [H] | 91.1
isopropyl: CC(C)CC(N)CN | CC(C)CC(N)[CH]N + [H] | 91.1
ethynyl: C#CCC(N)CN | C#CCC(N)[CH]N + [H] | 91.1
phenyl: NCC(N)Cc1ccccc1 | N[CH]C(N)Cc1ccccc1 + [H] | 91.5
amino: NCC(N)CN | N[CH]C(N)CN + [H] | 91.5
fluoro: NCC(N)CF | N[CH]C(N)CF + [H] | 92.0
H: CC(N)CN | CC(N)[CH]N + [H] | 92.1
cyclobutyl: NCC(N)CC1CCC1 | N[CH]C(N)CC1CCC1 + [H] | 92.2
tert-butyl: CC(C)(C)CC(N)CN | CC(C)(C)CC(N)[CH]N + [H] | 92.3
carboxy: NCC(N)CC(=O)O | N[CH]C(N)CC(=O)O + [H] | 92.7
benzyl: NCC(N)CCc1ccccc1 | N[CH]C(N)CCc1ccccc1 + [H] | 92.8
carbamoyl: NCC(N)CC(N)=O | N[CH]C(N)CC(N)=O + [H] | 92.9
carboxymethyl: NCC(N)CCC(=O)O | N[CH]C(N)CCC(=O)O + [H] | 93.6

cyclopropyl: Oc1cc(C2CC2)[nH]n1 | Oc1[c]c(C2CC2)[nH]n1 + [H] | 121.3
tert-butyl: CC(C)(C)c1cc(O)n[nH]1 | CC(C)(C)c1[c]c(O)n[nH]1 + [H] | 121.3
isopropyl: CC(C)c1cc(O)n[nH]1 | CC(C)c1[c]c(O)n[nH]1 + [H] | 121.5
dimethylamino: CN(C)c1cc(O)n[nH]1 | CN(C)c1[c]c(O)n[nH]1 + [H] | 121.5
phenyl: Oc1cc(-c2ccccc2)[nH]n1 | Oc1[c]c(-c2ccccc2)[nH]n1 + [H] | 121.6
ethyl: CCc1cc(O)n[nH]1 | CCc1[c]c(O)n[nH]1 + [H] | 121.7
benzyl: Oc1cc(Cc2ccccc2)[nH]n1 | Oc1[c]c(Cc2ccccc2)[nH]n1 + [H] | 121.7
methyl: Cc1cc(O)n[nH]1 | Cc1[c]c(O)n[nH]1 + [H] | 121.7
vinyl: C=Cc1cc(O)n[nH]1 | C=Cc1[c]c(O)n[nH]1 + [H] | 121.8
hydroxymethyl: OCc1cc(O)n[nH]1 | OCc1[c]c(O)n[nH]1 + [H] | 121.8
acetyl: CC(=O)c1cc(O)n[nH]1 | CC(=O)c1[c]c(O)n[nH]1 + [H] | 121.8
acetamido: CC(=O)Nc1cc(O)n[nH]1 | CC(=O)Nc1[c]c(O)n[nH]1 + [H] | 122.0
mercapto: Oc1cc(S)[nH]n1 | Oc1[c]c(S)[nH]n1 + [H] | 122.4
ethynyl: C#Cc1cc(O)n[nH]1 | C#Cc1[c]c(O)n[nH]1 + [H] | 122.6
methoxycarbonyl: COC(=O)c1cc(O)n[nH]1 | COC(=O)c1[c]c(O)n[nH]1 + [H] | 122.6
acetoxy: CC(=O)Oc1cc(O)n[nH]1 | CC(=O)Oc1[c]c(O)n[nH]1 + [H] | 122.8
trifluoromethyl: Oc1cc(C(F)(F)F)[nH]n1 | Oc1[c]c(C(F)(F)F)[nH]n1 + [H] | 122.9
bromo: Oc1cc(Br)[nH]n1 | Oc1[c]c(Br)[nH]n1 + [H] | 122.9
methylsulfonyl: CS(=O)(=O)c1cc(O)n[nH]1 | CS(=O)(=O)c1[c]c(O)n[nH]1 + [H] | 123.0
chloro: Oc1cc(Cl)[nH]n1 | Oc1[c]c(Cl)[nH]n1 + [H] | 123.0

carbamoyl: CC(=O)OCNC(=O)C(N)C(N)=O | CC(=O)OCNC(=O)C([NH])C(N)=O + [H] | 99.7
tert-butyl: CC(=O)OCNC(=O)C(N)C(C)(C)C | CC(=O)OCNC(=O)C([NH])C(C)(C)C + [H] | 100.2
ethyl: CCC(N)C(=O)NCOC(C)=O | CCC([NH])C(=O)NCOC(C)=O + [H] | 100.5
amino: CC(=O)OCNC(=O)C(N)N | CC(=O)OCNC(=O)C([NH])N + [H] | 100.7
aminomethyl: CC(=O)OCNC(=O)C(N)CN | CC(=O)OCNC(=O)C([NH])CN + [H] | 100.7
cyclopropyl: CC(=O)OCNC(=O)C(N)C1CC1 | CC(=O)OCNC(=O)C([NH])C1CC1 + [H] | 101.3
methylsulfonyl: CC(=O)OCNC(=O)C(N)S(C)(=O)=O | CC(=O)OCNC(=O)C([NH])S(C)(=O)=O + [H] | 101.4
methylthio: CSC(N)C(=O)NCOC(C)=O | CSC([NH])C(=O)NCOC(C)=O + [H] | 101.5
4-chlorophenyl: CC(=O)OCNC(=O)C(N)c1ccc(Cl)cc1 | CC(=O)OCNC(=O)C([NH])c1ccc(Cl)cc1 + [H] | 101.6
acetoxy: CC(=O)OCNC(=O)C(N)OC(C)=O | CC(=O)OCNC(=O)C([NH])OC(C)=O + [H] | 101.8
methoxy: COC(N)C(=O)NCOC(C)=O | COC([NH])C(=O)NCOC(C)=O + [H] | 101.8
formyl: CC(=O)OCNC(=O)C(N)C=O | CC(=O)OCNC(=O)C([NH])C=O + [H] | 102.3
methoxycarbonyl: COC(=O)C(N)C(=O)NCOC(C)=O | COC(=O)C([NH])C(=O)NCOC(C)=O + [H] | 102.3
cyano: CC(=O)OCNC(=O)C(N)C#N | CC(=O)OCNC(=O)C([NH])C#N + [H] | 102.4
trifluoromethoxy: CC(=O)OCNC(=O)C(N)OC(F)(F)F | CC(=O)OCNC(=O)C([NH])OC(F)(F)F + [H] | 102.6
hydroxy: CC(=O)OCNC(=O)C(N)O | CC(=O)OCNC(=O)C([NH])O + [H] | 102.9
trifluoromethyl: CC(=O)OCNC(=O)C(N)C(F)(F)F | CC(=O)OCNC(=O)C([NH])C(F)(F)F + [H] | 103.1
acetamido: CC(=O)NC(N)C(=O)NCOC(C)=O | CC(=O)NC([NH])C(=O)NCOC(C)=O + [H] | 103.6
chloro: CC(=O)OCNC(=O)C(N)Cl | CC(=O)OCNC(=O)C([NH])Cl + [H] | 105.1
nitro: CC(=O)OCNC(=O)C(N)[N+](=O)[O-] | CC(=O)OCNC(=O)C([NH])[N+](=O)[O-] + [H] | 105.3